Effects of one substituent, calculated (gas phase, 298.15 K, ±0.6 kcal/mol)

**Bond dissociation enthalpy**

substituent: molecule; product; bond dissociation enthalpy (kcal/mol)
phenyl: CC(C)OC(=O)Cc1ccccc1; [CH3] + C[CH]OC(=O)Cc1ccccc1; 90.1
vinyl: C=CCC(=O)OC(C)C; C=CCC(=O)O[CH]C + [CH3]; 89.8
acetoxy: CC(=O)OCC(=O)OC(C)C; C[CH]OC(=O)COC(C)=O + [CH3]; 90.3
4-nitrophenyl: CC(C)OC(=O)Cc1ccc([N+](=O)[O-])cc1; [CH3] + C[CH]OC(=O)Cc1ccc([N+](=O)[O-])cc1; 90.3
cyano: CC(C)OC(=O)CC#N; [CH3] + C[CH]OC(=O)CC#N; 90.5
H: CC(=O)OC(C)C; C[CH]OC(C)=O + [CH3]; 89.6
hydroxymethyl: CC(C)OC(=O)CCO; [CH3] + C[CH]OC(=O)CCO; 90.0
4-methoxyphenyl: COc1ccc(CC(=O)OC(C)C)cc1; C[CH]OC(=O)Cc1ccc(OC)cc1 + [CH3]; 90.0
isopropyl: CC(C)CC(=O)OC(C)C; C[CH]OC(=O)CC(C)C + [CH3]; 89.7
trifluoromethoxy: CC(C)OC(=O)COC(F)(F)F; [CH3] + C[CH]OC(=O)COC(F)(F)F; 90.5
2-furyl: CC(C)OC(=O)Cc1ccco1; [CH3] + C[CH]OC(=O)Cc1ccco1; 89.9
dimethylphosphino: CC(C)OC(=O)CP(C)C; [CH3] + C[CH]OC(=O)CP(C)C; 89.7
bromo: CC(C)OC(=O)CBr; [CH3] + C[CH]OC(=O)CBr; 90.2
hydroxy: CC(C)OC(=O)CO; [CH3] + C[CH]OC(=O)CO; 90.3
dimethylamino: CC(C)OC(=O)CN(C)C; [CH3] + C[CH]OC(=O)CN(C)C; 89.7
chloromethyl: CC(C)OC(=O)CCCl; [CH3] + C[CH]OC(=O)CCCl; 89.9
methylsulfinyl: CC(C)OC(=O)CS(C)=O; [CH3] + C[CH]OC(=O)CS(C)=O; 90.4
2-thienyl: CC(C)OC(=O)Cc1cccs1; [CH3] + C[CH]OC(=O)Cc1cccs1; 90.4
nitro: CC(C)OC(=O)C[N+](=O)[O-]; [CH3] + C[CH]OC(=O)C[N+](=O)[O-]; 90.9
tert-butyl: CC(C)OC(=O)CC(C)(C)C; [CH3] + C[CH]OC(=O)CC(C)(C)C; 89.7
methylsulfonyl: CC(C)OC(=O)CS(C)(=O)=O; [CH3] + C[CH]OC(=O)CS(C)(=O)=O; 90.6
dihydroxyboryl: CC(C)OC(=O)CB(O)O; [CH3] + C[CH]OC(=O)CB(O)O; 90.0
oxiranyl: CC(C)OC(=O)CC1CO1; [CH3] + C[CH]OC(=O)CC1CO1; 89.8
4-pyridyl: CC(C)OC(=O)Cc1ccncc1; [CH3] + C[CH]OC(=O)Cc1ccncc1; 90.2
fluoro: CC(C)OC(=O)CF; [CH3] + C[CH]OC(=O)CF; 90.2
4-cyanophenyl: CC(C)OC(=O)Cc1ccc(C#N)cc1; [CH3] + C[CH]OC(=O)Cc1ccc(C#N)cc1; 90.3
mercapto: CC(C)OC(=O)CS; [CH3] + C[CH]OC(=O)CS; 90.0
trimethylsilyl: CC(C)OC(=O)C[Si](C)(C)C; [CH3] + C[CH]OC(=O)C[Si](C)(C)C; 89.6
methyl: CCC(=O)OC(C)C; C[CH]OC(=O)CC + [CH3]; 89.6
carbamoyl: CC(C)OC(=O)CC(N)=O; [CH3] + C[CH]OC(=O)CC(N)=O; 90.2
formyl: CC(C)OC(=O)CC=O; [CH3] + C[CH]OC(=O)CC=O; 90.2
carboxymethyl: CC(C)OC(=O)CCC(=O)O; [CH3] + C[CH]OC(=O)CCC(=O)O; 90.0
methoxymethyl: COCCC(=O)OC(C)C; C[CH]OC(=O)CCOC + [CH3]; 89.9
cyclobutyl: CC(C)OC(=O)CC1CCC1; [CH3] + C[CH]OC(=O)CC1CCC1; 89.6
acetyl: CC(=O)CC(=O)OC(C)C; C[CH]OC(=O)CC(C)=O + [CH3]; 90.0
cyanomethyl: CC(C)OC(=O)CCC#N; [CH3] + C[CH]OC(=O)CCC#N; 90.1
4-fluorophenyl: CC(C)OC(=O)Cc1ccc(F)cc1; [CH3] + C[CH]OC(=O)Cc1ccc(F)cc1; 90.1
4-methylphenyl: Cc1ccc(CC(=O)OC(C)C)cc1; C[CH]OC(=O)Cc1ccc(C)cc1 + [CH3]; 90.1
fluoromethyl: CC(C)OC(=O)CCF; [CH3] + C[CH]OC(=O)CCF; 90.0
methylthio: CSCC(=O)OC(C)C; C[CH]OC(=O)CSC + [CH3]; 90.0

difluoromethyl: COCCC(=O)OC(C)CC(F)F; COCCC(=O)O[C](C)CC(F)F + [H]; 99.9
chloromethyl: COCCC(=O)OC(C)CCCl; COCCC(=O)O[C](C)CCCl + [H]; 100.3
methylsulfonyl: COCCC(=O)OC(C)CS(C)(=O)=O; COCCC(=O)O[C](C)CS(C)(=O)=O + [H]; 98.6
2-hydroxyethyl: COCCC(=O)OC(C)CCCO; COCCC(=O)O[C](C)CCCO + [H]; 97.7
phenyl: COCCC(=O)OC(C)Cc1ccccc1; COCCC(=O)O[C](C)Cc1ccccc1 + [H]; 99.1
propynyl: CC#CCC(C)OC(=O)CCOC; CC#CC[C](C)OC(=O)CCOC + [H]; 100.1
H: COCCC(=O)OC(C)C; COCCC(=O)O[C](C)C + [H]; 99.3
methoxycarbonyl: COCCC(=O)OC(C)CC(=O)OC; COCCC(=O)O[C](C)CC(=O)OC + [H]; 99.6

**Deprotonation enthalpy**

substituent: molecule; product; deprotonation enthalpy (kcal/mol)
nitro: NCC(N)C(=O)OC[N+](=O)[O-]; NCC(N)C(=O)O[CH-][N+](=O)[O-]; 345.5
carbamoyl: NCC(N)C(=O)OCC(N)=O; NCC(N)C(=O)O[CH-]C(N)=O; 371.3
acetyl: CC(=O)COC(=O)C(N)CN; CC(=O)[CH-]OC(=O)C(N)CN; 351.8
carboxy: NCC(N)C(=O)OCC(=O)O; NCC(N)C(=O)O[CH-]C(=O)O; 357.2
methylsulfonyl: CS(=O)(=O)COC(=O)C(N)CN; CS(=O)(=O)[CH-]OC(=O)C(N)CN; 358.4
cyano: N#CCOC(=O)C(N)CN; N#C[CH-]OC(=O)C(N)CN; 360.9
formyl: NCC(N)C(=O)OCC=O; NCC(N)C(=O)O[CH-]C=O; 350.7
methoxycarbonyl: COC(=O)COC(=O)C(N)CN; COC(=O)[CH-]OC(=O)C(N)CN; 361.0